## Geometry (computed, gas phase, Å, at the energy minimum)

### C=C[C@H](CN)O/C=C\N(C)C, C8H16N2O

27
C=C[C@H](CN)O/C=C\N(C)C C8H16N2O
C 1.9290 -2.4501 2.2691
H -1.5702 1.8535 -0.8665
C -0.0200 -1.3752 1.1444
H -1.3332 -2.6905 0.1141
N -2.4276 -1.0856 1.0429
O 0.0896 -0.5557 -0.0254
H -2.3098 -0.4527 0.2624
H 1.5187 3.6092 -2.0886
H -1.4739 -2.7415 1.8755
H 1.2562 -2.9782 0.3495
C 1.1823 1.4588 -0.7448
H -3.3264 -1.5339 0.9320
H -1.5275 1.8615 -2.6412
H -0.0339 -0.7324 2.0300
H 2.7299 -3.1745 2.2943
C -1.3573 -2.0746 1.0217
C -1.0350 1.4772 -1.7497
H -0.0111 3.5734 -2.9662
N 0.3501 1.9099 -1.7688
H 0.0004 3.9394 -1.2303
C 1.1178 -2.3442 1.2186
H 2.0758 2.0517 -0.6082
C 1.0953 0.3753 0.0398
H -1.0894 0.3946 -1.7554
C 0.4684 3.3347 -2.0188
H 1.8966 0.1632 0.7340
H 1.8050 -1.8135 3.1356

Rotational constants (GHz): 1.739, 0.581, 0.456

### C#C/C=C/C=C/C=C\OC(C)=O, C10H10O2

22
C#C/C=C/C=C/C=C\OC(C)=O C10H10O2
H -0.1068 -2.5216 3.6399
C 0.8069 -2.2798 3.1103
C -0.4780 -0.9748 1.4776
H -1.3944 -1.2194 2.0053
H -2.6925 0.0981 0.3617
C 2.0160 -2.8092 3.6353
H 0.8918 1.5870 -3.9645
C -1.7700 0.3341 -0.1511
O -0.7341 1.4533 -1.9388
C 0.4207 2.5246 -3.6772
H 1.0746 3.0183 -2.9614
H 0.3802 0.0449 -0.1492
C -0.5358 -0.1991 0.3751
C -1.8687 1.1106 -1.2362
H 0.2730 3.1535 -4.5471
H 1.6705 -1.2690 1.4822
C 3.0307 -3.2718 4.1012
C 0.7523 -1.5071 2.0061
O -1.9696 2.6459 -3.4089
H 3.9260 -3.6744 4.5045
H -2.7902 1.5095 -1.6273
C -0.9026 2.2463 -3.0373

Rotational constants (GHz): 2.966, 0.246, 0.227

### C#C/C=C/C=C\C=C/OC(C)=O, C10H10O2

22
C#C/C=C/C=C\C=C/OC(C)=O C10H10O2
C -2.8083 -4.8850 -2.2924
H 2.4998 0.9876 -0.9146
H -2.8761 -5.7046 -2.9633
H 0.7841 -0.7045 -1.1739
C 0.6403 0.0471 -0.4119
C 2.5463 2.8569 0.6952
C 2.2865 3.8677 1.7667
H 1.3629 4.3999 1.5483
H -0.8001 -2.1368 -1.3074
H -2.3822 -0.7911 1.0071
H 3.1170 4.5620 1.8143
C -2.7225 -3.9497 -1.5319
C -1.5463 -0.8872 0.3243
H -3.4642 -2.7308 0.0674
C -1.6086 -1.9911 -0.6033
C -2.6428 -2.8566 -0.6278
O 3.5037 2.8137 -0.0240
C -0.5477 0.0203 0.4122
H 2.1599 3.3631 2.7220
H -0.6313 0.7982 1.1589
O 1.5180 1.9598 0.6387
C 1.6116 0.9611 -0.3047

Rotational constants (GHz): 4.137, 0.246, 0.233

### Nc1ccc(C[C@H](O)[C@@H](O)C(F)F)cc1, C10H13F2NO2

28
Nc1ccc(C[C@H](O)[C@@H](O)C(F)F)cc1 C10H13F2NO2
H 0.6659 -0.3471 -1.4376
F 3.1233 0.0069 -1.0337
O 0.7723 2.9855 -1.3132
C 2.4653 0.4985 -2.1132
H -2.0948 -3.9369 2.4165
C -0.4978 -1.0940 2.5767
C -0.6960 1.5477 -0.1521
C -0.8913 0.2642 0.6043
F 3.0213 1.7217 -2.3842
H 2.6545 -0.1430 -2.9709
H 0.1887 0.9141 2.3419
H 0.2337 1.8760 -3.0370
N -1.2999 -3.3820 2.6867
H -2.2840 -2.8238 0.2826
O 0.2812 0.9135 -2.9840
C 0.9878 0.6303 -1.8003
H 1.4440 1.5867 0.0729
H -1.4115 1.6177 -0.9722
H 1.6884 3.1602 -1.5443
H -0.0674 -1.1997 3.5643
C 0.7073 1.6868 -0.7287
C -1.7407 -2.0051 0.7370
H -1.2344 -3.3055 3.6880
C -1.5862 -0.8081 0.0487
C -1.1984 -2.1623 2.0125
H -2.0181 -0.7056 -0.9392
C -0.3511 0.0964 1.8797
H -0.8622 2.4067 0.4987

Rotational constants (GHz): 1.118, 0.303, 0.285

### O=C(O)c1nnoc1OCNc1ccc[nH]1, C8H8N4O4

24
O=C(O)c1nnoc1OCNc1ccc[nH]1 C8H8N4O4
C -0.5990 -2.2270 -0.2582
C -1.5437 -3.1175 1.5886
H 1.6669 4.0617 1.5686
C -0.8930 -3.4416 0.4279
O 0.0591 2.7046 0.7739
C -1.1716 0.7026 -0.9627
C -1.0981 -1.2047 0.5120
H -1.9280 0.2154 -1.5671
N -1.6699 -1.7502 1.6289
C 1.2087 0.9138 -1.5061
H -0.0714 -2.1132 -1.1882
H -0.6364 -4.4359 0.1085
N -1.1426 0.1839 0.3274
N 3.4078 1.0939 -1.8463
O 0.0425 0.4142 -1.7893
C 1.7643 1.8548 -0.6479
C 1.2095 2.7136 0.3866
H -2.1788 -1.2247 2.3140
H -0.6336 0.7597 0.9805
N 3.1111 1.8881 -0.9409
H -1.2868 1.7786 -0.9334
O 2.1756 0.4186 -2.2573
H -1.9181 -3.7331 2.3857
O 2.1257 3.5444 0.8947

Rotational constants (GHz): 0.937, 0.335, 0.286

### C/N=C(\COc1ccccc1)S(C)(=O)=O, C10H13NO3S

28
C/N=C(\COc1ccccc1)S(C)(=O)=O C10H13NO3S
H -0.9177 -0.0340 2.6141
O -3.5541 -0.6795 -1.4206
C 3.6111 -0.7361 0.8313
H -3.6282 2.0116 -2.3041
C -0.7905 0.9299 2.1262
C 2.3788 -1.1824 1.2793
H 0.5209 -0.4270 -1.4798
C -1.5598 0.0128 0.0809
C -3.0774 1.8894 -1.3736
C -1.0816 -1.4225 0.2346
O 0.0955 -1.5508 0.9934
C 1.2617 -1.0769 0.4510
H 4.4747 -0.8253 1.4748
H 2.2592 -1.6216 2.2594
H -1.8461 -1.9863 0.7671
C 3.7387 -0.1776 -0.4395
H -3.7339 1.9841 -0.5159
O -1.5041 0.1624 -2.5273
H 4.7004 0.1687 -0.7883
H -0.9697 -1.8682 -0.7567
C 1.3704 -0.5214 -0.8187
H -2.2470 2.5840 -1.3144
H 0.2759 1.1009 1.9764
H -1.1786 1.7224 2.7589
S -2.4566 0.2456 -1.4546
C 2.6199 -0.0745 -1.2516
N -1.4655 1.0162 0.8369
H 2.7037 0.3561 -2.2394

Rotational constants (GHz): 1.059, 0.339, 0.308